# Conformers (calculated, isolated molecules, atoms numbered as in the SMILES, hydrogens last, machine-learned potential, ±0.1 kcal/mol)

## c1n[nH]c2c1CCCCN2

| conformer | shape | ΔE (kcal/mol) |
| --- | --- | --- |
| 1 | differs in other angles | 0.00 |
| 2 | differs in other angles | 1.82 |

## c1n[nH]c2c1CCCSCC2

| conformer | shape | ΔE (kcal/mol) |
| --- | --- | --- |
| 1 | differs in other angles | 0.00 |
| 2 | differs in other angles | 3.24 |
| 3 | differs in other angles | 5.72 |

## c1n[nH]c2c1N[C@H]1SCCCN[C@H]21

| conformer | shape | ΔE (kcal/mol) |
| --- | --- | --- |
| 1 | differs in other angles | 0.00 |
| 2 | differs in other angles | 1.94 |
| 3 | differs in other angles | 3.68 |

## c1n[nH]c2c1N[C@H]1SCCCN[C@@H]21

| conformer | shape | ΔE (kcal/mol) |
| --- | --- | --- |
| 1 | differs in other angles | 0.00 |
| 2 | differs in other angles | 1.45 |
| 3 | differs in other angles | 3.31 |
| 4 | differs in other angles | 6.14 |